# Reaction enthalpies from bond strengths, calculated (gas phase, 298.15 K, bond dissociation enthalpies in kcal/mol, machine-learned potential, ±0.5 kcal/mol)

C#CCC(O)C(C)O + F (hydrogen fluoride) → CC(O)F + C#CCCO ((2-hydroxyethyl)acetylene): ΔH 7.5 kcal/mol
  broken: C-C in C#CCC(O)C(C)O 86.0, F-H in F (hydrogen fluoride) 136.3
  formed: C-F in CC(O)F 119.0, C-H in C#CCCO ((2-hydroxyethyl)acetylene) 95.8

NC(=O)c1cc(S)no1 + N (ammonia) → NC(N)=O (urea) + Sc1ccon1: ΔH -1.3 kcal/mol
  broken: C-C in NC(=O)c1cc(S)no1 106.9, N-H in N (ammonia) 107.2
  formed: C-N in NC(N)=O (urea) 96.9, C-H in Sc1ccon1 118.5